**Interaction energies (computed, isolated molecules, molecules kept rigid in the shapes that they have in contact, zero with the same shapes far apart, from a machine-learned potential, ±0.1 kcal/mol)**

[Cl-] (chloride) and c1ccncc1 (pyridine), Cl···C

distance (Å): energy (kcal/mol)
2.98: -9.6
3.18: -12.3
3.38: -12.9
3.58: -12.6
3.78: -11.7
4.08: -10.2
4.38: -8.7
4.88: -6.7
5.38: -5.2
6.38: -3.3
7.38: -2.2
9.38: -1.3

CSC=S and c1cnc[nH]1, S···N

3.16: -4.8
3.36: -7.4
3.56: -8.1
3.76: -7.7
3.96: -6.9
4.26: -5.6
4.56: -4.4
5.06: -2.9
5.56: -2.0
6.56: -1.0
7.56: -0.6
9.56: -0.2

C[O-] (methoxide) and C=CC=O (acrolein), O···H

1.48: -16.1
1.68: -21.1
1.88: -22.2
2.08: -21.5
2.28: -20.0
2.58: -17.1
2.88: -14.2
3.38: -10.2
3.88: -7.3
4.88: -3.8
5.88: -2.1
7.88: -0.6

Cl[C@@H]1CSCS1 and S (hydrogen sulfide), S···S

3.39: -2.4
3.59: -3.5
3.79: -3.8
3.99: -3.6
4.19: -3.2
4.49: -2.6
4.79: -2.0
5.29: -1.2
5.79: -0.7
6.79: -0.3
7.79: -0.1
9.79: 0.0

OB(O)OCF and CN(C)C (trimethylamine), H···N

1.34: -3.6
1.54: -11.5
1.74: -13.2
1.94: -12.3
2.14: -10.5
2.44: -7.7
2.74: -5.5
3.24: -3.0
3.74: -1.7
4.74: -0.7
5.74: -0.3
7.74: -0.1

C#CCC#C and CC(C)=O (acetone), C···C

2.97: -2.3
3.17: -4.4
3.37: -4.9
3.57: -4.6
3.77: -4.1
4.07: -3.1
4.37: -2.3
4.87: -1.4
5.37: -0.9
6.37: -0.4
7.37: -0.2
9.37: -0.1